# Conformers (calculated, isolated molecules, atoms numbered as in the SMILES, hydrogens last, machine-learned potential, ±0.1 kcal/mol)

## CS[C@H]1C[C@H](N)[C@H](N(C)C)[C@@H]([Si](C)(C)C)N1

conformer	shape	energy above the lowest (kcal/mol)
1	C1-S2-C3-C4 173°; C4-C5-N6-H24 49°; C5-C7-N8-C9 -63°; C7-C11-Si12-C13 47°; S2 on C3 equatorial; N6 on C5 axial; N8 on C7 equatorial; Si12 on C11 equatorial	0.00
2	C1-S2-C3-C4 173°; C4-C5-N6-H24 55°; C5-C7-N8-C9 62°; C7-C11-Si12-C13 -77°; S2 on C3 equatorial; N6 on C5 axial; N8 on C7 equatorial; Si12 on C11 equatorial	0.60
3	C1-S2-C3-C4 -68°; C4-C5-N6-H24 51°; C5-C7-N8-C9 -65°; C7-C11-Si12-C13 49°; S2 on C3 equatorial; N6 on C5 axial; N8 on C7 equatorial; Si12 on C11 equatorial	3.46
4	C1-S2-C3-C4 50°; C4-C5-N6-H24 54°; C5-C7-N8-C9 61°; C7-C11-Si12-C13 164°; S2 on C3 equatorial; N6 on C5 axial; N8 on C7 equatorial; Si12 on C11 equatorial	3.86
5	C1-S2-C3-C4 -61°; C4-C5-N6-H24 -65°; C5-C7-N8-C9 -67°; C7-C11-Si12-C13 -77°; S2 on C3 equatorial; N6 on C5 axial; N8 on C7 equatorial; Si12 on C11 equatorial	4.13

## CS[C@H]1C[C@H](N)[C@@H](N(C)C)[C@H]([Si](C)(C)C)N1

conformer	shape	energy above the lowest (kcal/mol)
1	C1-S2-C3-C4 179°; C4-C5-N6-H24 57°; C5-C7-N8-C9 -85°; C7-C11-Si12-C13 -157°; S2 on C3 axial; N6 on C5 equatorial; N8 on C7 equatorial; Si12 on C11 equatorial	0.00
2	C1-S2-C3-C4 76°; C4-C5-N6-H24 58°; C5-C7-N8-C9 -85°; C7-C11-Si12-C13 -39°; S2 on C3 axial; N6 on C5 equatorial; N8 on C7 equatorial; Si12 on C11 equatorial	1.52
3	C1-S2-C3-C4 72°; C4-C5-N6-H24 173°; C5-C7-N8-C9 -87°; C7-C11-Si12-C13 85°; S2 on C3 axial; N6 on C5 equatorial; N8 on C7 equatorial; Si12 on C11 equatorial	2.04
4	C1-S2-C3-C4 -26°; C4-C5-N6-H24 173°; C5-C7-N8-C9 -87°; C7-C11-Si12-C13 -40°; S2 on C3 axial; N6 on C5 equatorial; N8 on C7 equatorial; Si12 on C11 equatorial	5.01

## CS[C@H]1C[C@H](N)[C@@H](N(C)C)[C@@H]([Si](C)(C)C)N1

conformer	shape	energy above the lowest (kcal/mol)
1	C1-S2-C3-C4 172°; C4-C5-N6-H24 57°; C5-C7-N8-C9 -75°; C7-C11-Si12-C13 -161°; S2 on C3 equatorial; N6 on C5 axial; N8 on C7 axial; Si12 on C11 equatorial	0.00
2	C1-S2-C3-C4 172°; C4-C5-N6-H24 -64°; C5-C7-N8-C9 52°; C7-C11-Si12-C13 82°; S2 on C3 equatorial; N6 on C5 axial; N8 on C7 axial; Si12 on C11 equatorial	0.92
3	C1-S2-C3-C4 81°; C4-C5-N6-H24 -63°; C5-C7-N8-C9 -73°; C7-C11-Si12-C13 -163°; S2 on C3 equatorial; N6 on C5 axial; N8 on C7 axial; Si12 on C11 equatorial	1.70
4	C1-S2-C3-C4 -60°; C4-C5-N6-H24 -59°; C5-C7-N8-C9 43°; C7-C11-Si12-C13 -52°	3.15
5	C1-S2-C3-C4 76°; C4-C5-N6-H24 62°; C5-C7-N8-C9 -81°; C7-C11-Si12-C13 -50°	3.93